**Bond dissociation enthalpies, computed (gas phase, 298.15 K, machine-learned potential, ±0.5 kcal/mol)**

**CC(=O)CSSCS(C)(=O)=O**

bond  radicals formed                 bond dissociation enthalpy (kcal/mol)
C-C   [CH3] + CS(=O)(=O)CSSC[C]=O     85.5
C-C   C[C]=O + [CH2]SSCS(C)(=O)=O     79.5
C-S   [CH2]C(C)=O + CS(=O)(=O)CS[S]   56.8
S-S   CC(=O)C[S] + CS(=O)(=O)C[S]     69.0
C-S   CC(=O)CS[S] + [CH2]S(C)(=O)=O   63.6
C-S   [CH2]SSCC(C)=O + C[S](=O)=O     67.1
C-S   CC(=O)CSSC[S](=O)=O + [CH3]     72.8
C-H   [CH2]C(=O)CSSCS(C)(=O)=O + [H]  95.8
C-H   CC(=O)[CH]SSCS(C)(=O)=O + [H]   89.0
C-H   CC(=O)CSS[CH]S(C)(=O)=O + [H]   96.1
C-H   [CH2]S(=O)(=O)CSSCC(C)=O + [H]  104.2

**C#CC1COC(N)C1**

bond  radicals formed         bond dissociation enthalpy (kcal/mol)
C-C   [C]#C + NC1C[CH]CO1     122.7
C-N   C#CC1C[CH]OC1 + [NH2]   87.9
C-H   [C]#CC1COC(N)C1 + [H]   133.4
C-H   C#C[C]1COC(N)C1 + [H]   86.2
C-H   C#CC1[CH]OC(N)C1 + [H]  94.3
C-H   C#CC1CO[C](N)C1 + [H]   94.0
N-H   C#CC1COC([NH])C1 + [H]  102.5
C-H   C#CC1[CH]C(N)OC1 + [H]  99.8

**CCCCCCO**

bond  radicals formed     bond dissociation enthalpy (kcal/mol)
C-C   [CH3] + [CH2]CCCCO  89.4
C-C   [CH2]C + [CH2]CCCO  88.5
C-C   [CH2]CC + [CH2]CCO  88.8
C-C   [CH2]CCC + [CH2]CO  89.0
C-C   [CH2]CCCC + [CH2]O  86.1
C-O   [CH2]CCCCC + [OH]   94.0
C-H   [CH2]CCCCCO + [H]   101.4
C-H   C[CH]CCCCO + [H]    98.7
C-H   CC[CH]CCCO + [H]    99.2
C-H   CCC[CH]CCO + [H]    98.8
C-H   CCCC[CH]CO + [H]    100.1
C-H   CCCCC[CH]O + [H]    95.0
O-H   CCCCCC[O] + [H]     104.6

**O=C1OCC(F)C1Oc1ccccc1**

bond  radicals formed                 bond dissociation enthalpy (kcal/mol)
C-F   O=C1OC[CH]C1Oc1ccccc1 + [F]     111.8
C-O   O=C1[CH]C(F)CO1 + [O]c1ccccc1   60.3
C-O   [O]C1C(=O)OCC1F + [c]1ccccc1    100.9
C-H   O=C1O[CH]C(F)C1Oc1ccccc1 + [H]  98.1
C-H   O=C1OC[C](F)C1Oc1ccccc1 + [H]   101.9
C-H   O=C1OCC(F)[C]1Oc1ccccc1 + [H]   89.4
C-H   O=C1OCC(F)C1Oc1[c]cccc1 + [H]   113.2
C-H   O=C1OCC(F)C1Oc1c[c]ccc1 + [H]   112.8
C-H   O=C1OCC(F)C1Oc1cc[c]cc1 + [H]   113.8

**CC(=O)NNC1OCCC1Cl**

bond  radicals formed              bond dissociation enthalpy (kcal/mol)
C-C   [CH3] + O=[C]NNC1OCCC1Cl     89.3
C-N   C[C]=O + [NH]NC1OCCC1Cl      79.8
N-N   CC([NH])=O + [NH]C1OCCC1Cl   75.3
C-N   CC(=O)N[NH] + ClC1[CH]OCC1   64.3
C-Cl  CC(=O)NNC1[CH]CCO1 + [Cl]    83.0
C-H   [CH2]C(=O)NNC1OCCC1Cl + [H]  98.6
N-H   CC(=O)[N]NC1OCCC1Cl + [H]    80.8
N-H   CC(=O)N[N]C1OCCC1Cl + [H]    80.9
C-H   CC(=O)NN[C]1OCCC1Cl + [H]    93.2
C-H   CC(=O)NNC1O[CH]CC1Cl + [H]   95.7
C-H   CC(=O)NNC1OC[CH]C1Cl + [H]   98.8
C-H   CC(=O)NNC1OCC[C]1Cl + [H]    96.8

**COC(=O)CSSCC(C)(C)C**

bond  radicals formed                bond dissociation enthalpy (kcal/mol)
C-O   [CH3] + CC(C)(C)CSSCC([O])=O   86.9
C-O   C[O] + CC(C)(C)CSSC[C]=O       99.1
C-C   CO[C]=O + [CH2]SSCC(C)(C)C     86.4
C-S   [CH2]C(=O)OC + CC(C)(C)CS[S]   53.8
S-S   COC(=O)C[S] + CC(C)(C)C[S]     65.8
C-S   COC(=O)CS[S] + [CH2]C(C)(C)C   61.6
C-C   [CH2]SSCC(=O)OC + C[C](C)C     82.7
C-C   COC(=O)CSSC[C](C)C + [CH3]     84.9
C-H   [CH2]OC(=O)CSSCC(C)(C)C + [H]  99.8
C-H   COC(=O)[CH]SSCC(C)(C)C + [H]   88.6
C-H   COC(=O)CSS[CH]C(C)(C)C + [H]   94.7
C-H   [CH2]C(C)(C)CSSCC(=O)OC + [H]  102.4